Calculated tautomers (gas phase, 298.15 K, ±0.02 eV)

tautomer A: tautomer B | ΔH (A to B) (eV) | ΔG (A to B) (eV)
[N-]=[N+]=CCC(=O)OCC1CC1: [N-]=[N+]=CC=C(O)OCC1CC1 | 0.885 | 0.868
CC(C)(C)c1ccnc(N)c1: CC(C)(C)c1cc[nH]c(=N)c1 | 0.568 | 0.566
NC1CC(CO)CCC1=O: NC1=CC(CO)CCC1O | 0.356 | 0.390
NC1CC(CO)CCC1=O: NC1=C(O)CCC(CO)C1 | 0.249 | 0.267
NC1CC(CO)CCC1=O: N=C1CC(CO)CCC1O | 0.150 | 0.190
NC1CC(CO)CCC1=O: NC1CC(CO)CC=C1O | 0.361 | 0.397
CC(=O)C1CC(C)CN1: CC(O)=C1CC(C)CN1 | 0.326 | 0.350
CC(=O)C1CC(C)CN1: C=C(O)C1CC(C)CN1 | 0.426 | 0.476
CC(=O)OC(N)C(=O)OCBr: C=C(O)OC(N)=C(O)OCBr | 2.076 | 2.106
CC(=O)OC(N)C(=O)OCBr: CC(=O)OC(=N)C(O)OCBr | 0.569 | 0.580
CC(=O)OC(N)C(=O)OCBr: C=C(O)OC(=N)C(O)OCBr | 1.574 | 1.619
CC(=O)OC(N)C(=O)OCBr: CC(=O)OC(N)=C(O)OCBr | 1.150 | 1.123
CC(=O)CC(C)(C)C1CC1: C=C(O)CC(C)(C)C1CC1 | 0.518 | 0.535
CC(=O)CC(C)(C)C1CC1: CC(O)=CC(C)(C)C1CC1 | 0.429 | 0.455
C=CC1CC(C(=O)OC)OC1=O: C=CC1=C(O)OC(=C(O)OC)C1 | 1.890 | 1.841
C=CC1CC(C(=O)OC)OC1=O: C=CC1=C(O)OC(C(=O)OC)C1 | 0.749 | 0.735
C=CC1CC(C(=O)OC)OC1=O: C=CC1CC(=C(O)OC)OC1=O | 1.116 | 1.096
O=Cc1ccc(Cl)[nH]1: OC=C1C=CC(Cl)=N1 | 0.504 | 0.515
O=Cc1ccc(Cl)[nH]1: O=CC1C=CC(Cl)=N1 | 0.839 | 0.816